# Conformers of O=C(O)c1cc(O)n[nH]1 (calculated, gas phase, atoms numbered as in the SMILES, hydrogens last, from a machine-learned potential, ±0.004 eV)

| conformer | shape | energy above the lowest (eV) |
| --- | --- | --- |
| 1 | O1-C2-O3-H10 0°; O1-C2-C4-C5 180°; C5-C6-O7-H12 180° | 0.000 |
| 2 | O1-C2-O3-H10 0°; O1-C2-C4-C5 0°; C5-C6-O7-H12 -180° | 0.042 |
| 3 | O1-C2-O3-H10 0°; O1-C2-C4-C5 180°; C5-C6-O7-H12 1° | 0.134 |
| 4 | O1-C2-O3-H10 0°; O1-C2-C4-C5 0°; C5-C6-O7-H12 0° | 0.167 |
| 5 | O1-C2-O3-H10 180°; O1-C2-C4-C5 179°; C5-C6-O7-H12 -180° | 0.196 |